Computed bond dissociation enthalpies (gas phase, 298.15 K, some bonds left out, ±0.03 eV)

N#Cc1ccncc1CN:

bond	radicals formed	bond dissociation enthalpy (eV)
C-N	[CH2]c1cnccc1C#N + [NH2]	3.162
C-H	N#Cc1ccncc1[CH]N + [H]	3.398
C-C	N#Cc1[c]cncc1 + [CH2]N	4.283
N-H	N#Cc1ccncc1C[NH] + [H]	4.398
C-H	N#Cc1ccn[c]c1CN + [H]	4.677
C-H	N#Cc1c[c]ncc1CN + [H]	4.693
C-H	N#Cc1[c]cncc1CN + [H]	4.973
C-C	[C]#N + NCc1[c]ccnc1	5.719

N#Cc1cc[nH]c(=O)c1:

bond	radicals formed	bond dissociation enthalpy (eV)
N-H	N#CC1=CC(=O)[N]C=C1 + [H]	4.254
C-H	N#Cc1c[c][nH]c(=O)c1 + [H]	4.946
C-H	N#Cc1[c]c(=O)[nH]cc1 + [H]	5.111
C-H	N#Cc1[c]c[nH]c(=O)c1 + [H]	5.149
C-C	[C]#N + O=c1c[c]cc[nH]1	5.608

CS(=O)(=O)c1ccc2ccc([N+](=O)[O-])nc2c1:

bond	radicals formed	bond dissociation enthalpy (eV)
C-N	CS(=O)(=O)c1ccc2cc[c]nc2c1 + O=[N+][O-]	2.799
C-S	[CH3] + O=[N+]([O-])c1ccc2ccc([S](=O)=O)cc2n1	3.134
C-S	C[S](=O)=O + O=[N+]([O-])c1ccc2cc[c]cc2n1	3.526
C-H	[CH2]S(=O)(=O)c1ccc2ccc([N+](=O)[O-])nc2c1 + [H]	4.524
C-H	CS(=O)(=O)c1c[c]c2ccc([N+](=O)[O-])nc2c1 + [H]	4.929
C-H	CS(=O)(=O)c1ccc2[c]cc([N+](=O)[O-])nc2c1 + [H]	4.931
C-H	CS(=O)(=O)c1[c]cc2ccc([N+](=O)[O-])nc2c1 + [H]	4.985
C-H	CS(=O)(=O)c1ccc2c[c]c([N+](=O)[O-])nc2c1 + [H]	5.011
C-H	CS(=O)(=O)c1[c]c2nc([N+](=O)[O-])ccc2cc1 + [H]	5.073

C[Si](C)(CS(C)(=O)=O)c1cncnn1:

bond	radicals formed	bond dissociation enthalpy (eV)
C-S	C[Si](C)(C[S](=O)=O)c1cncnn1 + [CH3]	3.121
C-S	[CH2][Si](C)(C)c1cncnn1 + C[S](=O)=O	3.224
C-Si	[CH3] + C[Si](CS(C)(=O)=O)c1cncnn1	4.008
C-Si	C[Si](C)c1cncnn1 + [CH2]S(C)(=O)=O	4.214
C-H	C[Si](C)([CH]S(C)(=O)=O)c1cncnn1 + [H]	4.362
C-Si	C[Si](C)CS(C)(=O)=O + [c]1cncnn1	4.369
C-H	[CH2][Si](C)(CS(C)(=O)=O)c1cncnn1 + [H]	4.407
C-H	[CH2]S(=O)(=O)C[Si](C)(C)c1cncnn1 + [H]	4.538
C-H	C[Si](C)(CS(C)(=O)=O)c1[c]ncnn1 + [H]	4.567
C-H	C[Si](C)(CS(C)(=O)=O)c1cn[c]nn1 + [H]	4.745

COC(=O)CNc1cccc(C=O)c1:

bond	radicals formed	bond dissociation enthalpy (eV)
C-N	[CH2]C(=O)OC + [NH]c1cccc(C=O)c1	3.059
C-H	COC(=O)[CH]Nc1cccc(C=O)c1 + [H]	3.446
C-C	CO[C]=O + [CH2]Nc1cccc(C=O)c1	3.674
C-H	COC(=O)CNc1cccc([C]=O)c1 + [H]	3.925
N-H	COC(=O)C[N]c1cccc(C=O)c1 + [H]	4.020
C-C	COC(=O)CNc1c[c]ccc1 + [CH]=O	4.301
C-H	[CH2]OC(=O)CNc1cccc(C=O)c1 + [H]	4.336
C-O	C[O] + O=[C]CNc1cccc(C=O)c1	4.373
C-N	COC(=O)C[NH] + O=Cc1c[c]ccc1	4.399
C-H	COC(=O)CNc1c[c]cc(C=O)c1 + [H]	4.863
C-H	COC(=O)CNc1[c]ccc(C=O)c1 + [H]	4.891
C-H	COC(=O)CNc1[c]c(C=O)ccc1 + [H]	4.933
C-H	COC(=O)CNc1cc[c]c(C=O)c1 + [H]	4.938

CS(=O)(=O)c1ccc(F)cc1:

bond	radicals formed	bond dissociation enthalpy (eV)
C-S	[CH3] + O=[S](=O)c1ccc(F)cc1	3.124
C-S	C[S](=O)=O + Fc1cc[c]cc1	3.625
C-H	[CH2]S(=O)(=O)c1ccc(F)cc1 + [H]	4.523
C-H	CS(=O)(=O)c1[c]cc(F)cc1 + [H]	4.979
C-H	CS(=O)(=O)c1c[c]c(F)cc1 + [H]	5.022
C-F	CS(=O)(=O)c1cc[c]cc1 + [F]	5.490

C#CCNS(=O)(=O)c1cccc(CN)c1:

bond	radicals formed	bond dissociation enthalpy (eV)
C-N	C#CCNS(=O)(=O)c1cccc([CH2])c1 + [NH2]	3.176
N-S	C#CC[NH] + NCc1cccc([S](=O)=O)c1	3.192
C-N	C#C[CH2] + [NH]S(=O)(=O)c1cccc(CN)c1	3.301
C-H	C#CCNS(=O)(=O)c1cccc([CH]N)c1 + [H]	3.432
C-H	C#C[CH]NS(=O)(=O)c1cccc(CN)c1 + [H]	3.620
C-S	C#CCN[S](=O)=O + NCc1c[c]ccc1	3.697
C-C	C#CCNS(=O)(=O)c1c[c]ccc1 + [CH2]N	4.148
N-H	C#CCNS(=O)(=O)c1cccc(C[NH])c1 + [H]	4.353
N-H	C#CC[N]S(=O)(=O)c1cccc(CN)c1 + [H]	4.443
C-H	C#CCNS(=O)(=O)c1cc[c]c(CN)c1 + [H]	4.887
C-H	C#CCNS(=O)(=O)c1c[c]cc(CN)c1 + [H]	4.902
C-H	C#CCNS(=O)(=O)c1[c]c(CN)ccc1 + [H]	4.936
C-H	C#CCNS(=O)(=O)c1[c]ccc(CN)c1 + [H]	4.974
C-C	[C]#C + [CH2]NS(=O)(=O)c1cccc(CN)c1	5.105
C-H	[C]#CCNS(=O)(=O)c1cccc(CN)c1 + [H]	5.814